Reaction energies (computed, isolated molecules, 298.15 K, ±2 kJ/mol)

| reaction | reaction enthalpy (kJ/mol) | Gibbs energy of reaction (kJ/mol) |
| --- | --- | --- |
| O=c1ccn(CF)cc1 + nitric acid (O[N+](=O)[O-]) = O=c1ccn(CF)cc1[N+](=O)[O-] + water (O) | -96 | -91 |
| O=c1ccn(CF)cc1 + chlorine (ClCl) = O=c1ccn(CF)c(Cl)c1 + hydrogen chloride (Cl) | -108 | -106 |
| O=c1ccn(CF)cc1 + nitric acid (O[N+](=O)[O-]) = O=c1ccn(CF)c([N+](=O)[O-])c1 + water (O) | -82 | -76 |
| O=c1ccn(CF)cc1 + chlorine (ClCl) = O=c1ccn(C(F)Cl)cc1 + hydrogen chloride (Cl) | -114 | -111 |
| O=c1ccn(CF)cc1 + chlorine (ClCl) = O=c1ccn(CF)cc1Cl + hydrogen chloride (Cl) | -112 | -110 |
| CC(C)C=CC=O + hydrogen bromide (Br) = CC(C)C(Br)CC=O | -56 | -9 |
| CC(C)C=CC=O + bromine (BrBr) = CC(C)C(Br)C(Br)C=O | -98 | -49 |
| CC(C)C=CC=O + hydrogen peroxide (OO) = CC(C)C=CC(=O)O + water (O) | -363 | -357 |
| CC(C)C=CC=O + hydrogen chloride (Cl) = CC(C)C(Cl)CC=O | -45 | 0 |
| CC(C)C=CC=O + hydroxylamine (NO) = CC(C)C=CC=NO + water (O) | -56 | -50 |
| CC(C)C=CC=O + water (O) = CC(C)C=CC(O)O | -11 | 37 |
| CC(C)C=CC=O + methanol (CO) = COC(O)C=CC(C)C | -30 | 23 |
| CC(C)C=CC=O + hydrogen ([H][H]) = CC(C)C=CCO | -56 | -20 |